Calculated reaction energies (gas phase, 298.15 K, ±0.03 eV)

{"reaction": "COc1ncsn1 + ClCl = COc1nsc(Cl)n1 + Cl", "heat_of_reaction_ev": -1.158, "delta_g_ev": -1.139, "log10_k": 19.2}
{"reaction": "COc1nnc(C)[nH]1 + ClCl = COc1nnc(CCl)[nH]1 + Cl", "heat_of_reaction_ev": -1.118, "delta_g_ev": -1.099, "log10_k": 18.6}
{"reaction": "COc1nnc(F)s1 + ClCl = Fc1nnc(OCCl)s1 + Cl", "heat_of_reaction_ev": -1.177, "delta_g_ev": -1.153, "log10_k": 19.5}
{"reaction": "COc1nnc(S)[nH]1 + ClCl = Sc1nnc(OCCl)[nH]1 + Cl", "heat_of_reaction_ev": -1.208, "delta_g_ev": -1.179, "log10_k": 19.9}
{"reaction": "COc1nnc(SC)s1 + OO = COc1nnc(S(C)=O)s1 + O", "heat_of_reaction_ev": -2.021, "delta_g_ev": -1.959, "log10_k": 33.1}
{"reaction": "COc1nnc[nH]1 + O[N+](=O)[O-] = COc1nnc([N+](=O)[O-])[nH]1 + O", "heat_of_reaction_ev": -1.019, "delta_g_ev": -0.962, "log10_k": 16.3}